# Calculated binding of pairs of molecules (gas phase, best geometry found, against the relaxed molecules far apart, from a machine-learned potential, ±0.4 kJ/mol)

pair: binding energy (kJ/mol) | closest contact
F/C=C/Br with ethylene (C=C): 8 | F···H 2.69 Å
CC(C)Cl with methane (C): 6 | H···H 2.60 Å
pyrrole (c1cc[nH]c1) with hydroxylamine (NO): 28 | H···N 2.06 Å

12
F/C=C/Br and C=C, binding energy 8 kJ/mol
F -1.500 0.401 1.859
C -0.220 0.728 1.639
C 0.746 -0.119 1.959
Br 2.538 0.327 1.635
H -0.091 1.700 1.190
H 0.567 -1.085 2.399
C -0.994 -0.395 -1.677
C 0.314 -0.255 -1.881
H -1.408 -0.472 -0.682
H -1.689 -0.441 -2.504
H 0.722 -0.179 -2.879
H 1.014 -0.211 -1.058

16
CC(C)Cl and C, binding energy 6 kJ/mol
C -0.383 -1.117 -2.103
C -0.073 -0.638 -0.702
C -1.310 -0.460 0.150
Cl 1.020 -1.831 0.095
H 0.527 -1.256 -2.681
H -1.011 -0.382 -2.608
H -0.919 -2.065 -2.067
H 0.506 0.282 -0.731
H -1.050 -0.130 1.152
H -1.962 0.285 -0.307
H -1.855 -1.401 0.222
C 1.302 1.741 1.915
H 1.223 2.378 1.038
H 0.359 1.752 2.454
H 1.537 0.725 1.611
H 2.090 2.117 2.561

15
c1cc[nH]c1 and NO, binding energy 28 kJ/mol
C 0.749 0.488 2.224
C 1.707 -0.238 1.465
C 1.314 -0.178 0.150
N 0.158 0.555 0.086
C -0.193 0.963 1.343
H 0.750 0.644 3.288
H 2.580 -0.743 1.838
H 1.761 -0.586 -0.739
H -0.366 0.732 -0.762
H -1.076 1.554 1.508
N -1.476 -0.152 -2.259
O -1.409 -1.469 -1.698
H -1.100 -0.261 -3.195
H -2.469 0.020 -2.375
H -0.930 -1.330 -0.874